Conformers (computed, isolated molecules, atoms numbered as in the SMILES, hydrogens last, from a machine-learned potential, ±0.004 eV):

N[C@@]1(C#C[C@@H](CO)Oc2nnn(CCO)n2)CC[C@H](F)S1:

| conformer | shape | relative energy (eV) |
| --- | --- | --- |
| 1 | H22-N1-C2-C3 -48°; C4-C5-C6-O7 -178°; C5-C6-O7-H27 -61°; C4-C5-O8-C9 68°; C5-O8-C9-N10 11°; hydrogen bond O15-H···N11 2.16 Å | 0.000 |
| 2 | H22-N1-C2-C3 172°; C4-C5-C6-O7 -61°; C5-C6-O7-H27 61°; C4-C5-O8-C9 67°; C5-O8-C9-N10 15°; hydrogen bond O15-H···N16 2.16 Å | 0.021 |
| 3 | H22-N1-C2-C3 50°; C4-C5-C6-O7 -178°; C5-C6-O7-H27 -60°; C4-C5-O8-C9 71°; C5-O8-C9-N10 8° | 0.081 |
| 4 | H22-N1-C2-C3 170°; C4-C5-C6-O7 -177°; C5-C6-O7-H27 -61°; C4-C5-O8-C9 75°; C5-O8-C9-N10 9° | 0.113 |
| 5 | H22-N1-C2-C3 -48°; C4-C5-C6-O7 -178°; C5-C6-O7-H27 -59°; C4-C5-O8-C9 69°; C5-O8-C9-N10 -176° | 0.113 |

N[C@@]1(C#C[C@H](CO)Oc2nnn(CCO)n2)CC[C@@H](F)S1:

| conformer | shape | relative energy (eV) |
| --- | --- | --- |
| 1 | H22-N1-C2-C3 170°; C4-C5-C6-O7 -42°; C5-C6-O7-H27 -51°; C4-C5-O8-C9 37°; C5-O8-C9-N10 56°; hydrogen bond O7-H···N10 1.95 Å | 0.000 |
| 2 | H22-N1-C2-C3 170°; C4-C5-C6-O7 58°; C5-C6-O7-H27 -63°; C4-C5-O8-C9 -157°; C5-O8-C9-N10 -1° | 0.104 |
| 3 | H22-N1-C2-C3 171°; C4-C5-C6-O7 -175°; C5-C6-O7-H27 -40°; C4-C5-O8-C9 -148°; C5-O8-C9-N10 -8°; hydrogen bond O7-H···N10 2.19 Å | 0.106 |
| 4 | H22-N1-C2-C3 69°; C4-C5-C6-O7 -56°; C5-C6-O7-H27 56°; C4-C5-O8-C9 -162°; C5-O8-C9-N10 3°; hydrogen bond O15-H···N16 2.15 Å | 0.114 |
| 5 | H22-N1-C2-C3 -50°; C4-C5-C6-O7 -60°; C5-C6-O7-H27 -58°; C4-C5-O8-C9 -67°; C5-O8-C9-N10 -14° | 0.141 |

N[C@@]1(C#C[C@H](CO)Oc2nnn(CCO)n2)CC[C@H](F)S1:

| conformer | shape | relative energy (eV) |
| --- | --- | --- |
| 1 | H22-N1-C2-C3 -51°; C4-C5-C6-O7 -40°; C5-C6-O7-H27 -52°; C4-C5-O8-C9 43°; C5-O8-C9-N10 49°; hydrogen bond O7-H···N10 1.93 Å; hydrogen bond O15-H···N16 2.16 Å | 0.000 |
| 2 | H22-N1-C2-C3 70°; C4-C5-C6-O7 -172°; C5-C6-O7-H27 78°; C4-C5-O8-C9 61°; C5-O8-C9-N10 81°; hydrogen bond O15-H···N16 2.13 Å | 0.011 |
| 3 | H22-N1-C2-C3 178°; C4-C5-C6-O7 -42°; C5-C6-O7-H27 -50°; C4-C5-O8-C9 45°; C5-O8-C9-N10 -151°; hydrogen bond N1-H···O15 2.21 Å; hydrogen bond O7-H···N16 1.99 Å; hydrogen bond O15-H···N16 2.12 Å | 0.067 |
| 4 | H22-N1-C2-C3 55°; C4-C5-C6-O7 64°; C5-C6-O7-H27 -69°; C4-C5-O8-C9 42°; C5-O8-C9-N10 37°; hydrogen bond O15-H···N16 2.15 Å | 0.157 |
| 5 | H22-N1-C2-C3 70°; C4-C5-C6-O7 -57°; C5-C6-O7-H27 -54°; C4-C5-O8-C9 -153°; C5-O8-C9-N10 1°; hydrogen bond O15-H···N11 2.18 Å | 0.170 |

N[C@@]1(C(=O)CCCCn2ccnc2)CCCO[C@H]1C=O:

| conformer | shape | relative energy (eV) |
| --- | --- | --- |
| 1 | H21-N1-C2-C3 -180°; N1-C2-C3-O4 -170°; C2-C3-C5-C6 69°; C3-C5-C6-C7 171°; C5-C6-C7-C8 173°; N1 on C2 axial; C3 on C2 equatorial; C19 on C18 equatorial | 0.000 |
| 2 | H21-N1-C2-C3 167°; N1-C2-C3-O4 171°; C2-C3-C5-C6 -162°; C3-C5-C6-C7 -176°; C5-C6-C7-C8 -79°; N1 on C2 axial; C3 on C2 equatorial; C19 on C18 equatorial | 0.001 |
| 3 | H21-N1-C2-C3 -73°; N1-C2-C3-O4 176°; C2-C3-C5-C6 -173°; C3-C5-C6-C7 174°; C5-C6-C7-C8 -73°; N1 on C2 axial; C3 on C2 equatorial; C19 on C18 equatorial | 0.006 |
| 4 | H21-N1-C2-C3 58°; N1-C2-C3-O4 23°; C2-C3-C5-C6 -163°; C3-C5-C6-C7 69°; C5-C6-C7-C8 -179°; N1 on C2 axial; C3 on C2 equatorial; C19 on C18 equatorial | 0.057 |
| 5 | H21-N1-C2-C3 -56°; N1-C2-C3-O4 24°; C2-C3-C5-C6 -166°; C3-C5-C6-C7 -177°; C5-C6-C7-C8 -177°; N1 on C2 axial; C3 on C2 equatorial; C19 on C18 equatorial | 0.090 |

N[C@@]1(C(=O)NC2CC2)CO[C@@H](C[C@@H](O)S)NC[C@@H]1B(O)O:

| conformer | shape | relative energy (eV) |
| --- | --- | --- |
| 1 | H22-N1-C2-C3 -43°; N1-C2-C3-O4 40°; C2-C3-N5-C6 180°; C3-N5-C6-C7 147°; O10-C11-C12-C13 49°; hydrogen bond N16-H···O14 2.10 Å; hydrogen bond O21-H···N1 1.96 Å | 0.000 |
| 2 | H22-N1-C2-C3 77°; N1-C2-C3-O4 -150°; C2-C3-N5-C6 -180°; C3-N5-C6-C7 -77°; O10-C11-C12-C13 -57°; hydrogen bond O14-H···O10 1.86 Å | 0.105 |
| 3 | H22-N1-C2-C3 75°; N1-C2-C3-O4 -147°; C2-C3-N5-C6 178°; C3-N5-C6-C7 145°; O10-C11-C12-C13 58°; hydrogen bond N16-H···O14 2.17 Å; hydrogen bond O20-H···O4 1.84 Å | 0.215 |
| 4 | H22-N1-C2-C3 85°; N1-C2-C3-O4 -164°; C2-C3-N5-C6 179°; C3-N5-C6-C7 -73°; O10-C11-C12-C13 174°; hydrogen bond N5-H···N1 2.12 Å; hydrogen bond O20-H···O4 1.87 Å | 0.286 |
| 5 | H22-N1-C2-C3 -17°; N1-C2-C3-O4 -2°; C2-C3-N5-C6 -169°; C3-N5-C6-C7 -161°; O10-C11-C12-C13 -56°; hydrogen bond N1-H···O4 2.15 Å; hydrogen bond N5-H···O10 1.98 Å | 0.296 |

N[C@@]1(C(=O)NC2CC2)CO[C@@H](C[C@H](O)S)NC[C@H]1B(O)O:

| conformer | shape | relative energy (eV) |
| --- | --- | --- |
| 1 | H22-N1-C2-C3 -111°; N1-C2-C3-O4 -31°; C2-C3-N5-C6 177°; C3-N5-C6-C7 -140°; O10-C11-C12-C13 -178°; hydrogen bond N1-H···O4 2.24 Å; hydrogen bond O21-H···O4 1.87 Å | 0.000 |
| 2 | H22-N1-C2-C3 174°; N1-C2-C3-O4 175°; C2-C3-N5-C6 -171°; C3-N5-C6-C7 -82°; O10-C11-C12-C13 -51°; hydrogen bond N1-H···N16 2.17 Å; hydrogen bond O20-H···O4 2.00 Å | 0.064 |
| 3 | H22-N1-C2-C3 176°; N1-C2-C3-O4 154°; C2-C3-N5-C6 -180°; C3-N5-C6-C7 81°; O10-C11-C12-C13 -60°; hydrogen bond O21-H···N16 1.97 Å | 0.129 |
| 4 | H22-N1-C2-C3 -53°; N1-C2-C3-O4 149°; C2-C3-N5-C6 -171°; C3-N5-C6-C7 129°; O10-C11-C12-C13 -48°; hydrogen bond N16-H···O20 2.26 Å | 0.174 |
| 5 | H22-N1-C2-C3 -67°; N1-C2-C3-O4 -24°; C2-C3-N5-C6 172°; C3-N5-C6-C7 -137°; O10-C11-C12-C13 95°; hydrogen bond N5-H···O10 2.19 Å | 0.310 |